## Calculated bond dissociation enthalpies (isolated molecules, 298.15 K, some bonds left out, machine-learned potential, ±0.6 kcal/mol)

### COC(=O)C1CC(O)(F)NCC1F

bond: radicals formed | bond dissociation enthalpy (kcal/mol)
C-O: [CH3] + [O]C(=O)C1CC(O)(F)NCC1F | 88.8
C-C: CO[C]=O + OC1(F)C[CH]C(F)CN1 | 92.9
C-H: COC(=O)[C]1CC(O)(F)NCC1F + [H] | 93.6
C-H: [CH2]OC(=O)C1CC(O)(F)NCC1F + [H] | 99.8
N-H: COC(=O)C1CC(O)(F)[N]CC1F + [H] | 100.8
C-O: C[O] + O=[C]C1CC(O)(F)NCC1F | 101.0
C-H: COC(=O)C1CC(O)(F)NC[C]1F + [H] | 102.0
C-H: COC(=O)C1[CH]C(O)(F)NCC1F + [H] | 102.3
C-O: COC(=O)C1C[C](F)NCC1F + [OH] | 105.9
O-H: COC(=O)C1CC([O])(F)NCC1F + [H] | 111.5
C-F: COC(=O)C1[CH]CNC(O)(F)C1 + [F] | 115.8
C-F: COC(=O)C1C[C](O)NCC1F + [F] | 121.7

### COC(=O)C1CC(S(N)(=O)=O)NC1Br

C-Br: COC(=O)C1[CH]NC(S(N)(=O)=O)C1 + [Br] | 67.4
C-S: COC(=O)C1C[CH]NC1Br + N[S](=O)=O | 68.8
N-S: COC(=O)C1CC([S](=O)=O)NC1Br + [NH2] | 75.9
C-O: [CH3] + NS(=O)(=O)C1CC(C([O])=O)C(Br)N1 | 90.0
C-H: COC(=O)[C]1CC(S(N)(=O)=O)NC1Br + [H] | 91.3
C-H: COC(=O)C1C[C](S(N)(=O)=O)NC1Br + [H] | 92.1
C-H: COC(=O)C1CC(S(N)(=O)=O)N[C]1Br + [H] | 95.1
N-H: COC(=O)C1CC(S(N)(=O)=O)[N]C1Br + [H] | 98.8
C-H: [CH2]OC(=O)C1CC(S(N)(=O)=O)NC1Br + [H] | 100.0
C-H: COC(=O)C1[CH]C(S(N)(=O)=O)NC1Br + [H] | 100.6
C-O: C[O] + NS(=O)(=O)C1CC([C]=O)C(Br)N1 | 101.8
N-H: COC(=O)C1CC(S([NH])(=O)=O)NC1Br + [H] | 107.0

### COC(=O)C1CC1(C(C(=O)O)c1snc(C#N)c1CN)C(C)(C)C

C-C: COC(=O)C1CC1([CH]c1snc(C#N)c1CN)C(C)(C)C + O=[C]O | 71.3
C-C: COC(=O)C1C[C]1C(C)(C)C + N#Cc1nsc([CH]C(=O)O)c1CN | 72.5
C-N: [CH2]c1c(C#N)nsc1C(C(=O)O)C1(C(C)(C)C)CC1C(=O)OC + [NH2] | 74.5
C-C: COC(=O)C1CC1([C](C)C)C(C(=O)O)c1snc(C#N)c1CN + [CH3] | 78.1
C-H: COC(=O)C1CC1([C](C(=O)O)c1snc(C#N)c1CN)C(C)(C)C + [H] | 80.9
C-H: COC(=O)C1CC1(C(C(=O)O)c1snc(C#N)c1[CH]N)C(C)(C)C + [H] | 81.1
C-C: COC(=O)C1C[C]1C(C(=O)O)c1snc(C#N)c1CN + C[C](C)C | 86.0
C-O: [CH3] + CC(C)(C)C1(C(C(=O)O)c2snc(C#N)c2CN)CC1C([O])=O | 88.7
C-C: COC(=O)C1CC1([CH]C(=O)O)C(C)(C)C + N#Cc1ns[c]c1CN | 96.2
C-C: COC(=O)C1CC1(C(C(=O)O)c1[c]c(C#N)ns1)C(C)(C)C + [CH2]N | 98.9
C-H: COC(=O)[C]1CC1(C(C(=O)O)c1snc(C#N)c1CN)C(C)(C)C + [H] | 100.0
C-C: CO[C]=O + CC(C)(C)C1(C(C(=O)O)c2snc(C#N)c2CN)[CH]C1 | 100.2
C-H: [CH2]OC(=O)C1CC1(C(C(=O)O)c1snc(C#N)c1CN)C(C)(C)C + [H] | 100.2
C-O: C[O] + CC(C)(C)C1(C(C(=O)O)c2snc(C#N)c2CN)CC1[C]=O | 100.6
N-H: COC(=O)C1CC1(C(C(=O)O)c1snc(C#N)c1C[NH])C(C)(C)C + [H] | 101.1
C-H: [CH2]C(C)(C)C1(C(C(=O)O)c2snc(C#N)c2CN)CC1C(=O)OC + [H] | 102.5
C-H: COC(=O)C1[CH]C1(C(C(=O)O)c1snc(C#N)c1CN)C(C)(C)C + [H] | 107.8
C-O: COC(=O)C1CC1(C([C]=O)c1snc(C#N)c1CN)C(C)(C)C + [OH] | 108.2
O-H: COC(=O)C1CC1(C(C([O])=O)c1snc(C#N)c1CN)C(C)(C)C + [H] | 109.1
C-C: COC(=O)C1CC1(C(C(=O)O)c1sn[c]c1CN)C(C)(C)C + [C]#N | 130.3

### COC(=O)C1CC1(C)SB(O)O

C-S: COC(=O)C1C[C]1C + OB(O)[S] | 81.4
C-O: [CH3] + CC1(SB(O)O)CC1C([O])=O | 89.6
C-C: COC(=O)C1C[C]1SB(O)O + [CH3] | 91.9
B-S: COC(=O)C1CC1(C)[S] + O[B]O | 98.8
C-H: [CH2]C1(SB(O)O)CC1C(=O)OC + [H] | 99.7
C-H: [CH2]OC(=O)C1CC1(C)SB(O)O + [H] | 100.1
C-O: C[O] + CC1(SB(O)O)CC1[C]=O | 102.1
C-H: COC(=O)[C]1CC1(C)SB(O)O + [H] | 102.5
C-C: CO[C]=O + CC1(SB(O)O)[CH]C1 | 103.9
C-H: COC(=O)C1[CH]C1(C)SB(O)O + [H] | 110.2
O-H: COC(=O)C1CC1(C)SB([O])O + [H] | 113.7
B-O: COC(=O)C1CC1(C)S[B]O + [OH] | 144.9

### COC(=O)C1CC1N

C-O: [CH3] + NC1CC1C([O])=O | 87.5
C-N: COC(=O)C1[CH]C1 + [NH2] | 96.7
N-H: COC(=O)C1CC1[NH] + [H] | 97.2
C-H: [CH2]OC(=O)C1CC1N + [H] | 99.2
C-O: C[O] + NC1CC1[C]=O | 100.3
C-H: COC(=O)C1C[C]1N + [H] | 101.1
C-C: CO[C]=O + NC1[CH]C1 | 105.7
C-H: COC(=O)[C]1CC1N + [H] | 108.6
C-H: COC(=O)C1[CH]C1N + [H] | 111.0

### COC(=O)C1CC1NO

N-O: COC(=O)C1CC1[NH] + [OH] | 59.7
O-H: COC(=O)C1CC1N[O] + [H] | 75.7
C-N: COC(=O)C1[CH]C1 + [NH]O | 80.4
N-H: COC(=O)C1CC1[N]O + [H] | 80.5
C-O: [CH3] + [O]C(=O)C1CC1NO | 88.3
C-H: [CH2]OC(=O)C1CC1NO + [H] | 99.5
C-O: C[O] + O=[C]C1CC1NO | 100.9
C-H: COC(=O)C1C[C]1NO + [H] | 104.5
C-C: CO[C]=O + ONC1[CH]C1 | 105.5
C-H: COC(=O)[C]1CC1NO + [H] | 107.9
C-H: COC(=O)C1[CH]C1NO + [H] | 109.2